**Tautomers, computed (isolated molecules, 298.15 K, from a machine-learned potential, ±0.7 kcal/mol)**

tautomer A	tautomer B	ΔH (A to B) (kcal/mol)	ΔG (A to B) (kcal/mol)
CC(C)(C)c1cnc(Cc2cccnc2)[nH]1	CC(C)(C)C1=CNC(=Cc2cccnc2)N1	20.1	20.0
CC(C)(C)c1cnc(Cc2cccnc2)[nH]1	CC(C)(C)c1c[nH]c(Cc2cccnc2)n1	-1.1	-1.0